Binding of pairs of molecules, calculated (isolated molecules, best geometry found, against the relaxed molecules far apart, ±0.4 kJ/mol)

pair	energy gained on contact (kJ/mol)	closest contact
N#CC[C@@H]1C=N1 with fluorobenzene, Fc1ccccc1	24	H···C 2.73 Å
N#CCC(N)=S with methyl formate, COC=O	35	H···O 1.92 Å
N=C(N)CCl with aniline, Nc1ccccc1	40	H···N 2.12 Å